# Calculated conformers of CC(C)(C)CC(=O)Oc1ccccc1 (isolated molecules, atoms numbered as in the SMILES, hydrogens last, from a machine-learned potential, ±0.1 kcal/mol)

conformer  shape                                                                   ΔE (kcal/mol)
1          C1-C2-C5-C6 54°; C2-C5-C6-O7 75°; C5-C6-O8-C9 176°; C6-O8-C9-C10 61°    0.00
2          C1-C2-C5-C6 177°; C2-C5-C6-O7 80°; C5-C6-O8-C9 178°; C6-O8-C9-C10 -60°  0.12
3          C1-C2-C5-C6 -63°; C2-C5-C6-O7 5°; C5-C6-O8-C9 -180°; C6-O8-C9-C10 119°  0.37
4          C1-C2-C5-C6 62°; C2-C5-C6-O7 0°; C5-C6-O8-C9 0°; C6-O8-C9-C10 92°       4.10